# Calculated proton affinities (isolated molecules, 298.15 K, from a machine-learned potential, ±2 kJ/mol)

## CC(=O)NC(C)CCc1ccccc1

ion formed: atom | proton affinity (kJ/mol)
CC(=[OH+])NC(C)CCc1ccccc1: O | 931.1

## CC(=O)NC(C)CF

CC(=[OH+])NC(C)CF: O | 893.8

## CC(=O)NC(C)CN(C)C

CC(=O)NC(C)C[NH+](C)C: N | 1011.3
CC(=[OH+])NC(C)CN(C)C: O | 927.3

## CC(=O)NC(C)CS(C)(=O)=O

CC(=[OH+])NC(C)CS(C)(=O)=O: O | 908.9

## CC(=O)NC(C)C[N+](=O)[O-]

CC(=[OH+])NC(C)C[N+](=O)[O-]: O | 886.6

## CC(=O)NCC(C)C#N

CC(=[OH+])NCC(C)C#N: O | 877.4
CC(=O)NCC(C)C#[NH+]: N | 808.5

## CC(=O)NCC(C)C(C)=O

CC(=O)C(C)CNC(C)=[OH+]: O | 936.6

## CC(=O)NCC(C)C(F)(F)F

CC(=[OH+])NCC(C)C(F)(F)F: O | 884.8

## CC(=O)NCC(C)C(N)=O

CC(=O)NCC(C)C(N)=[OH+]: O | 956.1
CC(=[OH+])NCC(C)C(N)=O: O | 933.5

## CC(=O)NCC(C)C1CC1

CC(=[OH+])NCC(C)C1CC1: O | 917.5

## CC(=O)NCC(C)C=O

CC(=[OH+])NCC(C)C=O: O | 908.7

## CC(=O)NCC(C)CN

CC(=O)NCC(C)C[NH3+]: N | 992.5
CC(=[OH+])NCC(C)CN: O | 947.9